Calculated bonds broken and formed (gas phase, 298.15 K, bond dissociation enthalpies in kJ/mol, machine-learned potential, ±2 kJ/mol)

CSCC(=O)F + Cl -> O=C(F)CSCCl + [H][H]: ΔH 71.7 kJ/mol
  broken: C-H in CSCC(=O)F 398.0, Cl-H in Cl 431.1
  formed: C-Cl in O=C(F)CSCCl 322.0, H-H in [H][H] 435.4

CCC=CC=CCCO + F -> OCCC=CC=CCF + C: ΔH 40.2 kJ/mol
  broken: C-C in CCC=CC=CCCO 292.4, F-H in F 570.3
  formed: C-F in OCCC=CC=CCF 384.5, C-H in C 438.0